## Conformers, computed (isolated molecules, atoms numbered as in the SMILES, hydrogens last, ±0.004 eV)

### CC(=O)NCC(=O)/C=C\CC#N

conformer	shape	ΔE (eV)
1	C1-C2-N4-C5 177°; C2-N4-C5-C6 -172°; N4-C5-C6-O7 0°; C5-C6-C8-C9 -179°; C8-C9-C10-C11 178°	0.000
2	C1-C2-N4-C5 175°; C2-N4-C5-C6 -94°; N4-C5-C6-O7 -124°; C5-C6-C8-C9 -131°; C8-C9-C10-C11 57°	0.062
3	C1-C2-N4-C5 -177°; C2-N4-C5-C6 -98°; N4-C5-C6-O7 -129°; C5-C6-C8-C9 -167°; C8-C9-C10-C11 157°	0.072

### CC[SiH2]OCCC(C)=O

conformer	shape	ΔE (eV)
1	C1-C2-Si3-O4 -60°; C2-Si3-O4-C5 177°; Si3-O4-C5-C6 176°; O4-C5-C6-C7 180°; C5-C6-C7-C8 179°	0.000
2	C1-C2-Si3-O4 -180°; C2-Si3-O4-C5 -180°; Si3-O4-C5-C6 180°; O4-C5-C6-C7 180°; C5-C6-C7-C8 -180°	0.008
3	C1-C2-Si3-O4 56°; C2-Si3-O4-C5 61°; Si3-O4-C5-C6 165°; O4-C5-C6-C7 179°; C5-C6-C7-C8 177°	0.010
4	C1-C2-Si3-O4 63°; C2-Si3-O4-C5 -160°; Si3-O4-C5-C6 93°; O4-C5-C6-C7 51°; C5-C6-C7-C8 48°	0.014
5	C1-C2-Si3-O4 176°; C2-Si3-O4-C5 65°; Si3-O4-C5-C6 173°; O4-C5-C6-C7 180°; C5-C6-C7-C8 -176°	0.021

### N#CCC[SiH2]c1cccs1

conformer	shape	ΔE (eV)
1	C2-C3-C4-Si5 -57°; C3-C4-Si5-C6 -42°; C4-Si5-C6-C7 94°	0.000
2	C2-C3-C4-Si5 179°; C3-C4-Si5-C6 -54°; C4-Si5-C6-C7 111°	0.012
3	C2-C3-C4-Si5 -61°; C3-C4-Si5-C6 -47°; C4-Si5-C6-C7 -84°	0.028
4	C2-C3-C4-Si5 -179°; C3-C4-Si5-C6 -178°; C4-Si5-C6-C7 -100°	0.049
5	C2-C3-C4-Si5 62°; C3-C4-Si5-C6 175°; C4-Si5-C6-C7 104°	0.059